Distorted molecules, computed positions (Å), relaxed positions (Å), forces (kJ/mol/Å, ±0.9) and work on the way back, half of force times distance (kJ/mol). Atoms in the order of the SMILES, hydrogens last

COCC(=O)C(=O)Cc1ccncc1

atom x y z x0 y0 z0 Fx Fy Fz work
C1 1.111 -1.184 3.173 1.107 -1.167 3.183 80.8 26.4 -24.1 -0.1
O2 -0.154 -1.747 3.128 -0.182 -1.750 3.125 -120.4 -70.3 -7.1 1.8
C3 -1.046 -1.074 2.281 -1.045 -1.062 2.278 150.5 -9.6 -41.7 0.1
C4 -0.742 -1.298 0.797 -0.771 -1.310 0.808 -190.1 83.6 29.5 2.4
O5 0.083 -2.025 0.355 0.104 -2.030 0.389 131.8 -94.7 -36.6 1.0
C6 -1.713 -0.569 -0.189 -1.707 -0.587 -0.172 -62.1 61.2 129.7 0.4
O7 -2.707 -0.010 0.268 -2.714 -0.062 0.243 103.2 -66.3 -65.4 2.2
C8 -1.301 -0.552 -1.625 -1.273 -0.556 -1.618 141.1 -27.9 24.5 2.1
C9 -0.170 0.465 -1.776 -0.188 0.484 -1.770 -254.7 126.1 -6.4 3.5
C10 -0.502 1.835 -1.843 -0.508 1.837 -1.824 -32.3 22.2 19.3 0.3
C11 0.516 2.773 -1.938 0.517 2.768 -1.926 -21.6 -19.2 -3.0 0.0
N12 1.816 2.427 -1.976 1.813 2.445 -1.973 8.1 91.8 8.1 0.8
C13 2.122 1.150 -1.900 2.109 1.145 -1.917 -134.0 -46.0 -28.5 1.2
C14 1.130 0.148 -1.826 1.158 0.136 -1.811 274.1 -172.2 14.3 5.0
H15 1.597 -1.195 2.193 1.606 -1.201 2.215 7.8 -17.4 7.9 0.2
H16 1.066 -0.147 3.487 1.044 -0.130 3.525 -5.2 35.9 24.0 0.8
H17 1.704 -1.747 3.894 1.680 -1.745 3.901 -9.3 3.8 -16.2 0.1
H18 -2.055 -1.371 2.472 -2.064 -1.390 2.488 -54.5 -28.4 22.4 0.7
H19 -0.961 -0.015 2.453 -1.023 0.022 2.449 -22.3 72.2 7.0 2.0
H20 -0.843 -1.509 -1.886 -0.893 -1.535 -1.902 -45.3 -8.2 -0.1 1.2
H21 -2.161 -0.321 -2.210 -2.141 -0.298 -2.219 -43.0 19.8 -56.1 0.1
H22 -1.549 2.170 -1.788 -1.539 2.164 -1.787 55.9 -24.6 -6.7 0.3
H23 0.270 3.839 -1.990 0.289 3.825 -1.972 24.9 -39.7 0.3 0.5
H24 3.152 0.884 -1.960 3.161 0.895 -1.957 54.2 -11.2 6.6 0.2
H25 1.466 -0.916 -1.782 1.462 -0.899 -1.755 -37.2 92.6 -1.4 0.8

Sum of the work: 27.7 kJ/mol. Energy above the relaxed shape: 27.1 kJ/mol

N/C=N\C(=O)CBr

atom x y z x0 y0 z0 Fx Fy Fz work
N1 -0.437 1.453 -1.574 -0.403 1.453 -1.585 321.8 271.3 -62.6 5.8
C2 -1.074 0.440 -1.142 -1.103 0.423 -1.110 -316.4 -226.2 62.2 7.5
N3 -0.744 -0.426 -0.219 -0.749 -0.443 -0.204 -48.0 -32.6 -1.0 0.4
C4 0.473 -0.320 0.361 0.504 -0.314 0.362 168.3 53.6 -26.4 2.8
O5 1.372 0.486 0.027 1.379 0.486 0.046 -75.0 -71.4 52.4 0.2
C6 0.753 -1.329 1.472 0.754 -1.297 1.478 -67.3 159.6 -44.1 2.4
Br7 -0.116 -0.655 3.065 -0.148 -0.655 3.074 -11.1 -6.1 17.3 0.3
H8 0.538 1.614 -1.209 0.533 1.593 -1.230 -126.4 -38.3 -33.7 1.1
H9 -0.803 2.059 -2.284 -0.812 2.064 -2.265 -17.7 -11.1 2.4 0.1
H10 -2.112 0.308 -1.569 -2.093 0.307 -1.538 118.8 7.4 35.7 1.7
H11 0.350 -2.273 1.249 0.327 -2.267 1.258 -54.9 -104.0 -17.5 0.2
H12 1.782 -1.363 1.693 1.810 -1.347 1.713 107.6 -2.2 15.4 1.6

Sum of the work: 24.1 kJ/mol. Energy above the relaxed shape: 23.8 kJ/mol

CS(=O)(=O)[C@H]1C(=O)N[C@@H]1CCl

atom x y z x0 y0 z0 Fx Fy Fz work
C1 2.342 -1.295 1.122 2.284 -1.261 1.080 -93.6 11.6 -355.2 10.4
S2 1.036 -0.155 1.331 0.977 -0.115 1.357 -177.8 198.5 217.2 12.0
O3 -0.035 -0.711 2.230 -0.014 -0.737 2.184 245.3 101.4 -220.1 6.3
O4 1.622 1.172 1.668 1.526 1.156 1.728 -107.6 -238.9 -65.6 5.1
C5 0.317 0.017 -0.350 0.273 0.061 -0.264 67.7 52.9 139.7 5.7
C6 -0.434 -1.249 -0.805 -0.391 -1.225 -0.811 404.7 -473.4 -201.4 3.6
O7 -0.019 -2.415 -1.117 0.005 -2.324 -1.085 -153.0 375.9 131.1 17.4
N8 -1.575 -0.626 -0.870 -1.608 -0.616 -0.837 -328.1 112.3 74.4 7.2
C9 -1.101 0.627 -0.229 -1.163 0.646 -0.240 -12.3 -0.8 -308.0 2.1
C10 -1.399 1.845 -1.066 -1.373 1.863 -1.100 221.8 6.9 -143.8 5.4
Cl11 -3.062 2.200 -1.293 -3.120 2.172 -1.280 -135.0 -2.2 12.2 4.0
H12 1.870 -2.186 0.598 1.866 -2.157 0.627 79.1 83.6 70.9 2.1
H13 2.709 -1.472 2.069 2.704 -1.476 2.060 90.0 -55.5 180.2 -0.9
H14 3.066 -0.750 0.441 3.029 -0.797 0.439 -62.5 -85.3 87.2 3.1
H15 1.073 0.570 -0.971 0.986 0.549 -0.923 -83.1 -79.8 34.8 5.3
H16 -2.554 -0.958 -0.892 -2.532 -0.995 -0.961 111.0 1.3 -11.6 1.6
H17 -1.531 0.811 0.682 -1.549 0.798 0.767 -50.3 -13.8 259.8 11.6
H18 -0.958 1.750 -2.082 -0.971 1.714 -2.099 -25.0 -19.1 55.7 0.0
H19 -0.920 2.715 -0.648 -0.928 2.741 -0.642 8.6 24.2 42.6 0.4

Sum of the work: 102.3 kJ/mol. Energy above the relaxed shape: 103.4 kJ/mol